# Enthalpies of homolysis (computed, isolated molecules, 298.15 K, ±0.5 kcal/mol)

## CN(C)CC=NCS

| bond | radicals formed | enthalpy of homolysis (kcal/mol) |
| --- | --- | --- |
| C-H | CN(C)C[C]=NCS + hydrogen atom, [H] | 98.1 |
| C-H | [CH2]N(C)CC=NCS + hydrogen atom, [H] | 93.0 |
| S-H | CN(C)CC=NC[S] + hydrogen atom, [H] | 87.5 |
| C-C | [CH2]N(C)C + [CH]=NCS | 82.8 |
| C-H | CN(C)CC=N[CH]S + hydrogen atom, [H] | 82.3 |
| C-N | methyl radical, [CH3] + C[N]CC=NCS | 79.1 |
| C-H | CN(C)[CH]C=NCS + hydrogen atom, [H] | 78.4 |
| C-N | CN(C)CC=[N] + [CH2]S | 68.2 |
| C-N | C[N]C + [CH2]C=NCS | 68.0 |
| C-S | [CH2]N=CCN(C)C + sulfanyl radical, [SH] | 62.8 |

## CN(C)CC=NCS(C)(=O)=O

| bond | radicals formed | enthalpy of homolysis (kcal/mol) |
| --- | --- | --- |
| C-H | [CH2]S(=O)(=O)CN=CCN(C)C + hydrogen atom, [H] | 104.6 |
| C-H | CN(C)C[C]=NCS(C)(=O)=O + hydrogen atom, [H] | 99.7 |
| C-H | [CH2]N(C)CC=NCS(C)(=O)=O + hydrogen atom, [H] | 93.0 |
| C-H | CN(C)CC=N[CH]S(C)(=O)=O + hydrogen atom, [H] | 91.6 |
| C-C | [CH2]N(C)C + [CH]=NCS(C)(=O)=O | 85.6 |
| C-N | methyl radical, [CH3] + C[N]CC=NCS(C)(=O)=O | 79.8 |
| C-N | CN(C)CC=[N] + [CH2]S(C)(=O)=O | 78.3 |
| C-H | CN(C)[CH]C=NCS(C)(=O)=O + hydrogen atom, [H] | 77.4 |
| C-S | CN(C)CC=NC[S](=O)=O + methyl radical, [CH3] | 73.0 |
| C-N | C[N]C + [CH2]C=NCS(C)(=O)=O | 68.9 |
| C-S | [CH2]N=CCN(C)C + C[S](=O)=O | 60.9 |

## CN(C)CC=NCc1ccccc1

| bond | radicals formed | enthalpy of homolysis (kcal/mol) |
| --- | --- | --- |
| C-H | CN(C)CC=NCc1cc[c]cc1 + hydrogen atom, [H] | 112.8 |
| C-H | CN(C)CC=NCc1[c]cccc1 + hydrogen atom, [H] | 112.7 |
| C-H | CN(C)CC=NCc1c[c]ccc1 + hydrogen atom, [H] | 112.4 |
| C-H | CN(C)C[C]=NCc1ccccc1 + hydrogen atom, [H] | 98.2 |
| C-H | [CH2]N(C)CC=NCc1ccccc1 + hydrogen atom, [H] | 93.2 |
| C-C | [CH2]N=CCN(C)C + phenyl radical, [c]1ccccc1 | 90.6 |
| C-C | [CH2]N(C)C + [CH]=NCc1ccccc1 | 82.2 |
| C-H | CN(C)CC=N[CH]c1ccccc1 + hydrogen atom, [H] | 79.8 |
| C-N | methyl radical, [CH3] + C[N]CC=NCc1ccccc1 | 79.2 |
| C-H | CN(C)[CH]C=NCc1ccccc1 + hydrogen atom, [H] | 78.7 |
| C-N | C[N]C + [CH2]C=NCc1ccccc1 | 68.5 |
| C-N | CN(C)CC=[N] + benzyl radical, [CH2]c1ccccc1 | 62.1 |

## CN(C)CN=CCBr

| bond | radicals formed | enthalpy of homolysis (kcal/mol) |
| --- | --- | --- |
| C-H | CN(C)CN=[C]CBr + hydrogen atom, [H] | 98.3 |
| C-H | [CH2]N(C)CN=CCBr + hydrogen atom, [H] | 93.2 |
| C-C | [CH]=NCN(C)C + [CH2]Br | 88.8 |
| C-H | CN(C)CN=C[CH]Br + hydrogen atom, [H] | 88.8 |
| C-N | methyl radical, [CH3] + C[N]CN=CCBr | 79.1 |
| C-H | CN(C)[CH]N=CCBr + hydrogen atom, [H] | 73.5 |
| C-N | [CH2]N(C)C + [N]=CCBr | 70.7 |
| C-N | C[N]C + [CH2]N=CCBr | 69.0 |
| C-Br | [CH2]C=NCN(C)C + bromine atom, [Br] | 59.1 |

## CN(C)CN=CCC#N

| bond | radicals formed | enthalpy of homolysis (kcal/mol) |
| --- | --- | --- |
| C-C | [CH2]C=NCN(C)C + [C]#N | 108.0 |
| C-H | CN(C)CN=[C]CC#N + hydrogen atom, [H] | 97.9 |
| C-H | [CH2]N(C)CN=CCC#N + hydrogen atom, [H] | 93.2 |
| C-H | CN(C)CN=C[CH]C#N + hydrogen atom, [H] | 84.7 |
| C-C | [CH]=NCN(C)C + [CH2]C#N | 81.4 |
| C-N | methyl radical, [CH3] + C[N]CN=CCC#N | 80.9 |
| C-H | CN(C)[CH]N=CCC#N + hydrogen atom, [H] | 75.9 |
| C-N | [CH2]N(C)C + [N]=CCC#N | 71.0 |
| C-N | C[N]C + [CH2]N=CCC#N | 70.0 |

## CN(C)CN=CCC(C)(C)C

| bond | radicals formed | enthalpy of homolysis (kcal/mol) |
| --- | --- | --- |
| C-H | [CH2]C(C)(C)CC=NCN(C)C + hydrogen atom, [H] | 102.0 |
| C-H | CN(C)CN=[C]CC(C)(C)C + hydrogen atom, [H] | 95.5 |
| C-H | [CH2]N(C)CN=CCC(C)(C)C + hydrogen atom, [H] | 92.1 |
| C-C | [CH]=NCN(C)C + [CH2]C(C)(C)C | 89.8 |
| C-H | CN(C)CN=C[CH]C(C)(C)C + hydrogen atom, [H] | 88.5 |
| C-C | C[C](C)CC=NCN(C)C + methyl radical, [CH3] | 86.8 |
| C-N | methyl radical, [CH3] + C[N]CN=CCC(C)(C)C | 80.8 |
| C-H | CN(C)[CH]N=CCC(C)(C)C + hydrogen atom, [H] | 77.2 |
| C-C | [CH2]C=NCN(C)C + tert-butyl radical, C[C](C)C | 75.6 |
| C-N | C[N]C + [CH2]N=CCC(C)(C)C | 69.6 |
| C-N | [CH2]N(C)C + CC(C)(C)CC=[N] | 68.3 |